Computed conformers (gas phase, atoms numbered as in the SMILES, hydrogens last, ±0.004 eV)

CS[C@H]1O[C@@H]1OC(C)=O:

conformer	shape	energy above the lowest (eV)
1	C1-S2-C3-O4 77°; O4-C5-O6-C7 96°; C5-O6-C7-C8 -179°	0.000
2	C1-S2-C3-O4 77°; O4-C5-O6-C7 -170°; C5-O6-C7-C8 -177°	0.039
3	C1-S2-C3-O4 -158°; O4-C5-O6-C7 -161°; C5-O6-C7-C8 -179°	0.080
4	C1-S2-C3-O4 -176°; O4-C5-O6-C7 96°; C5-O6-C7-C8 -177°	0.090
5	C1-S2-C3-O4 85°; O4-C5-O6-C7 -56°; C5-O6-C7-C8 172°	0.122

N[C@](O)(CC=O)C(=O)O:

conformer	shape	energy above the lowest (eV)
1	H10-N1-C2-O3 84°; N1-C2-O3-H12 143°; N1-C2-C4-C5 69°; C2-C4-C5-O6 -74°; N1-C2-C7-O8 -153°; hydrogen bond N1-H···O6 2.17 Å; hydrogen bond O3-H···O8 2.12 Å; hydrogen bond O9-H···N1 1.99 Å	0.000
2	H10-N1-C2-O3 -60°; N1-C2-O3-H12 115°; N1-C2-C4-C5 -50°; C2-C4-C5-O6 -19°; N1-C2-C7-O8 -121°; hydrogen bond O3-H···O8 1.93 Å; hydrogen bond O9-H···O6 1.74 Å	0.024
3	H10-N1-C2-O3 60°; N1-C2-O3-H12 76°; N1-C2-C4-C5 61°; C2-C4-C5-O6 -20°; N1-C2-C7-O8 -83°; hydrogen bond N1-H···O6 2.14 Å	0.096
4	H10-N1-C2-O3 73°; N1-C2-O3-H12 87°; N1-C2-C4-C5 72°; C2-C4-C5-O6 -76°; N1-C2-C7-O8 -93°; hydrogen bond N1-H···O6 2.26 Å; hydrogen bond O3-H···O8 2.15 Å	0.103
5	H10-N1-C2-O3 -46°; N1-C2-O3-H12 175°; N1-C2-C4-C5 173°; C2-C4-C5-O6 -14°; N1-C2-C7-O8 -152°; hydrogen bond O3-H···O6 2.06 Å; hydrogen bond O9-H···N1 2.00 Å	0.132

Nc1ccc2cnc(S(N)(=O)=O)c(O)c2c1:

conformer	shape	energy above the lowest (eV)
1	H17-N1-C2-C3 -161°; N7-C8-S9-N10 -51°; C8-S9-N10-H22 -64°; C8-C13-O14-H24 -5°; hydrogen bond O14-H···O12 1.77 Å	0.000
2	H17-N1-C2-C3 -162°; N7-C8-S9-N10 -59°; C8-S9-N10-H22 108°; C8-C13-O14-H24 -2°; hydrogen bond O14-H···O11 1.75 Å	0.086
3	H17-N1-C2-C3 -27°; N7-C8-S9-N10 -179°; C8-S9-N10-H22 118°; C8-C13-O14-H24 -1°	0.304